Calculated positions (Å), relaxed molecules. Atoms in the order of the SMILES, hydrogens last

atom x y z
C1 2.41 -0.51 0.27
Si2 0.92 0.61 0.29
C3 1.10 1.99 -0.95
C4 0.58 1.26 2.00
C5 -0.57 -0.43 -0.24
N6 -0.63 -1.09 -1.33
C7 -1.92 -1.79 -1.35
C8 -2.66 -1.27 -0.11
O9 -1.66 -0.50 0.59
H10 3.32 0.05 0.50
H11 2.31 -1.31 0.99
H12 2.53 -0.96 -0.72
H13 1.98 2.59 -0.72
H14 1.21 1.58 -1.95
H15 0.23 2.64 -0.94
H16 0.44 0.45 2.71
H17 -0.32 1.88 2.01
H18 1.41 1.88 2.35
H19 -1.74 -2.86 -1.31
H20 -2.45 -1.57 -2.28
H21 -3.01 -2.05 0.56
H22 -3.48 -0.60 -0.35

SMILES: C[Si](C)(C)C1=NCCO1

atom x y z
C1 4.40 -2.67 2.81
C2 3.26 -2.09 2.02
C3 2.26 -2.90 1.50
C4 1.20 -2.35 0.78
C5 1.10 -0.98 0.56
C6 -0.04 -0.45 -0.19
C7 -0.45 0.83 -0.09
O8 -1.49 1.41 -0.74
C9 -2.22 0.59 -1.63
P10 -3.57 1.52 -2.47
C11 -2.61 2.96 -3.07
C12 -4.37 2.28 -1.00
C13 2.13 -0.17 1.07
C14 3.18 -0.72 1.79
H15 4.26 -2.50 3.88
H16 4.48 -3.75 2.66
H17 5.35 -2.22 2.53
H18 2.30 -3.97 1.65
H19 0.43 -3.01 0.39
H20 -0.57 -1.15 -0.81
H21 0.03 1.54 0.57
H22 -1.56 0.18 -2.40
H23 -2.67 -0.25 -1.09
H24 -1.94 2.64 -3.87
H25 -3.29 3.69 -3.49
H26 -2.02 3.42 -2.28
H27 -3.64 2.78 -0.36
H28 -4.88 1.51 -0.42
H29 -5.11 3.00 -1.33
H30 2.12 0.90 0.88
H31 3.96 -0.07 2.17

SMILES: Cc1ccc(/C=C/OCP(C)C)cc1

atom x y z
C1 1.07 2.07 2.10
C2 0.07 1.29 1.69
C3 -0.33 1.13 0.26
C4 -1.69 1.78 0.01
O5 -2.11 2.80 0.48
O6 -2.42 1.03 -0.85
C7 -1.66 -0.10 -1.28
C8 -0.55 -0.30 -0.25
N9 0.63 -0.91 -0.85
C10 1.71 -1.05 0.11
C11 0.30 -2.21 -1.40
H12 1.30 2.17 3.15
H13 1.67 2.63 1.40
H14 -0.53 0.75 2.42
H15 0.38 1.63 -0.39
H16 -2.34 -0.94 -1.36
H17 -1.22 0.11 -2.26
H18 -0.93 -0.92 0.58
H19 2.56 -1.53 -0.38
H20 2.03 -0.08 0.48
H21 1.42 -1.67 0.97
H22 1.19 -2.65 -1.85
H23 -0.07 -2.90 -0.63
H24 -0.46 -2.12 -2.17

SMILES: C=C[C@@H]1C(=O)OC[C@H]1N(C)C

atom x y z
C1 0.54 1.40 1.83
S2 1.48 0.16 0.92
C3 0.29 -0.32 -0.25
C4 0.28 -1.37 -1.12
C5 -0.95 -1.18 -1.82
N6 -1.61 -0.14 -1.40
O7 -0.82 0.42 -0.39
H8 0.26 2.23 1.18
H9 -0.34 0.96 2.28
H10 1.22 1.76 2.61
H11 1.01 -2.14 -1.24
H12 -1.37 -1.78 -2.60

SMILES: CSc1ccno1

atom x y z
C1 -2.10 -1.19 -0.89
C2 -1.25 -0.46 -0.16
C3 0.18 -0.27 -0.51
C4 1.14 -0.56 0.69
C5 1.10 0.95 1.05
C6 0.65 1.20 -0.39
F7 -0.29 2.18 -0.58
H8 -3.13 -1.32 -0.59
H9 -1.78 -1.67 -1.80
H10 -1.61 0.02 0.75
H11 0.41 -0.76 -1.45
H12 2.12 -0.87 0.36
H13 0.77 -1.26 1.44
H14 0.28 1.17 1.74
H15 2.01 1.43 1.40
H16 1.49 1.41 -1.05

SMILES: C=C[C@@H]1CC[C@@H]1F

atom x y z
C1 3.75 0.61 1.17
C2 2.61 -0.32 0.86
O3 2.73 -1.28 0.14
C4 1.28 0.01 1.52
C5 0.11 -0.69 0.85
O6 -1.01 -0.49 1.73
C7 -2.06 -1.32 1.52
C8 -3.20 -0.98 2.44
O9 -2.06 -2.18 0.69
C10 -0.19 -0.12 -0.52
C11 -0.81 1.13 -0.64
C12 -1.06 1.67 -1.89
C13 -0.69 0.96 -3.03
C14 -0.95 1.52 -4.33
N15 -1.16 1.98 -5.37
C16 -0.07 -0.28 -2.92
C17 0.17 -0.82 -1.66
H18 4.68 0.18 0.84
H19 3.78 0.83 2.24
H20 3.58 1.56 0.65
H21 1.34 -0.32 2.56
H22 1.13 1.09 1.54
H23 0.31 -1.75 0.76
H24 -3.64 -0.04 2.12
H25 -3.94 -1.77 2.39
H26 -2.84 -0.86 3.45
H27 -1.10 1.67 0.25
H28 -1.55 2.63 -1.98
H29 0.21 -0.82 -3.81
H30 0.65 -1.78 -1.57

SMILES: CC(=O)C[C@@H](OC(C)=O)c1ccc(C#N)cc1

atom x y z
C1 1.83 -0.82 2.98
O2 1.10 0.23 2.40
C3 0.80 0.03 1.03
C4 -0.31 -0.99 0.82
C5 -0.68 -1.11 -0.65
C6 -1.09 0.24 -1.22
C7 -1.42 0.14 -2.68
O8 -1.18 -0.79 -3.41
O9 -2.04 1.26 -3.13
C10 0.03 1.27 -1.02
C11 0.41 1.37 0.46
H12 1.27 -1.76 2.99
H13 2.77 -0.99 2.45
H14 2.05 -0.53 4.00
H15 1.71 -0.33 0.51
H16 -0.01 -1.97 1.21
H17 -1.17 -0.66 1.41
H18 -1.49 -1.83 -0.78
H19 0.17 -1.49 -1.22
H20 -1.98 0.61 -0.71
H21 -2.19 1.12 -4.08
H22 0.91 0.95 -1.60
H23 -0.28 2.24 -1.40
H24 -0.44 1.75 1.03
H25 1.23 2.08 0.60

SMILES: CO[C@H]1CC[C@H](C(=O)O)CC1

atom x y z
O1 -0.36 -2.67 -0.30
C2 0.64 -2.01 -0.39
O3 1.86 -2.54 -0.62
C4 0.73 -0.51 -0.19
C5 1.09 -0.28 1.26
C6 0.41 0.51 2.08
C7 -0.76 1.34 1.64
C8 -0.75 1.52 0.13
C9 -0.59 0.17 -0.57
C10 -0.68 0.34 -2.07
F11 0.22 1.22 -2.53
F12 -1.89 0.77 -2.44
F13 -0.45 -0.81 -2.72
H14 1.73 -3.50 -0.68
H15 1.55 -0.14 -0.81
H16 1.95 -0.84 1.63
H17 0.71 0.58 3.12
H18 -0.73 2.31 2.13
H19 -1.69 0.86 1.95
H20 0.09 2.17 -0.15
H21 -1.66 2.00 -0.21
H22 -1.41 -0.49 -0.28

SMILES: O=C(O)[C@@H]1C=CCC[C@H]1C(F)(F)F